Bond lengths and angles of CS[C@@H]1C=C[C@H](Br)C=C1 (calculated, isolated molecules, atoms numbered as in the SMILES, hydrogens last)

bond: length (Å)
C1-S2: 1.800
S2-C3: 1.834
C3-C4: 1.491
C4=C5: 1.335
C5-C6: 1.484
C6-Br7: 1.997
C6-C8: 1.484
C8=C9: 1.335
C9-C3: 1.491
C1-H10: 1.087
C1-H11: 1.087
C1-H12: 1.087
C3-H13: 1.093
C4-H14: 1.082
C5-H15: 1.082
C6-H16: 1.087
C8-H17: 1.082
C9-H18: 1.082

angle: value (degrees)
C1-S2-C3: 100.2
S2-C3-C4: 110.5
S2-C3-C9: 110.5
C4-C3-C9: 113.3
C3-C4-C5: 123.3
C4-C5-C6: 122.5
C5-C6-Br7: 108.5
C5-C6-C8: 114.6
Br7-C6-C8: 108.4
C6-C8-C9: 122.5
C8-C9-C3: 123.2